Enthalpies of isomers of C7H15NO2, computed (gas phase, 298.15 K, machine-learned potential, ±0.2 kcal/mol):

| isomer | relative enthalpy (kcal/mol) |
| --- | --- |
| CCC/C(=N\CCO)OC | 0.0 |
| CCC/C(=N/CCO)OC | 3.8 |